Reaction energies, calculated (isolated molecules, 298.15 K, ±0.5 kcal/mol)

reaction	type	reaction enthalpy (kcal/mol)	ΔG (kcal/mol)
O=C=CC1CC1 + [H][H] = CCCC=C=O	opening of the three-membered ring with hydrogen	-36.0	-28.3
O=C=CC1CC1 + ClCl = O=C=CC1(Cl)CC1 + Cl	chlorination of a saturated carbon	-29.1	-28.5